## Reaction thermochemistry (calculated, isolated molecules, 298.15 K, ±3 kJ/mol)

{"reaction": "O=S(=O)(O)OC1(Cl)CCCO1 + Cl → O=S(=O)(O)OC1CCCO1 + ClCl", "heat_of_reaction_kj_per_mol": 112.3, "gibbs_energy_of_reaction_kj_per_mol": 107.1, "log10_k": -18.8}
{"reaction": "O=S(=O)(O)OC1OCCC1Cl + Cl → O=S(=O)(O)OC1CCCO1 + ClCl", "heat_of_reaction_kj_per_mol": 115.5, "gibbs_energy_of_reaction_kj_per_mol": 113.1, "log10_k": -19.8}
{"reaction": "O=S(=O)(O)O + OC1CCCO1 → O=S(=O)(O)OC1CCCO1 + O", "heat_of_reaction_kj_per_mol": -26.1, "gibbs_energy_of_reaction_kj_per_mol": -17.5, "log10_k": 3.1}